# Bond lengths and angles, calculated (isolated molecules, atoms numbered as in the SMILES, hydrogens last)

## CCO[C@@H]1SCS[C@@H](O)[C@@H]1CC(=O)[C@H]1CNCO[C@@H]1N(C)C

bond: length (Å)
C1-C2: 1.508
C2-O3: 1.422
O3-C4: 1.404
C4-S5: 1.819
S5-C6: 1.800
C6-S7: 1.801
S7-C8: 1.824
C8-O9: 1.407
C8-C10: 1.529
C10-C11: 1.529
C11-C12: 1.516
C12=O13: 1.215
C12-C14: 1.518
C14-C15: 1.528
C15-N16: 1.460
N16-C17: 1.428
C17-O18: 1.442
O18-C19: 1.411
C19-N20: 1.456
N20-C21: 1.454
N20-C22: 1.457
C10-C4: 1.528
C19-C14: 1.538

angle: value (degrees)
C1-C2-O3: 107.9
C2-O3-C4: 114.1
O3-C4-S5: 113.5
O3-C4-C10: 107.5
S5-C4-C10: 113.7
C4-S5-C6: 97.8
S5-C6-S7: 114.7
C6-S7-C8: 98.5
S7-C8-O9: 107.2
S7-C8-C10: 113.4
O9-C8-C10: 111.7
C8-C10-C11: 108.9
C8-C10-C4: 112.9
C11-C10-C4: 109.5

## CCO[C@@H]1SCS[C@@H](O)[C@@H]1CC(=O)[C@H]1CNCO[C@H]1N(C)C

bond: length (Å)
C1-C2: 1.516
C2-O3: 1.421
O3-C4: 1.401
C4-S5: 1.833
S5-C6: 1.812
C6-S7: 1.793
S7-C8: 1.812
C8-O9: 1.421
C8-C10: 1.531
C10-C11: 1.541
C11-C12: 1.511
C12=O13: 1.216
C12-C14: 1.525
C14-C15: 1.534
C15-N16: 1.457
N16-C17: 1.444
C17-O18: 1.405
O18-C19: 1.417
C19-N20: 1.442
N20-C21: 1.458
N20-C22: 1.458
C10-C4: 1.526
C19-C14: 1.536

angle: value (degrees)
C1-C2-O3: 114.1
C2-O3-C4: 114.9
O3-C4-S5: 114.4
O3-C4-C10: 109.1
S5-C4-C10: 112.0
C4-S5-C6: 100.5
S5-C6-S7: 112.7
C6-S7-C8: 97.0
S7-C8-O9: 111.5
S7-C8-C10: 115.3
O9-C8-C10: 104.6
C8-C10-C11: 111.1
C8-C10-C4: 114.9
C11-C10-C4: 107.6

## CCO[C@@H]1SCS[C@@H](O)[C@H]1CC(=O)[C@H]1CNCO[C@H]1N(C)C

bond: length (Å)
C1-C2: 1.508
C2-O3: 1.421
O3-C4: 1.401
C4-S5: 1.830
S5-C6: 1.800
C6-S7: 1.808
S7-C8: 1.820
C8-O9: 1.414
C8-C10: 1.531
C10-C11: 1.525
C11-C12: 1.513
C12=O13: 1.213
C12-C14: 1.516
C14-C15: 1.528
C15-N16: 1.457
N16-C17: 1.430
C17-O18: 1.431
O18-C19: 1.426
C19-N20: 1.441
N20-C21: 1.455
N20-C22: 1.456
C10-C4: 1.528
C19-C14: 1.550

angle: value (degrees)
C1-C2-O3: 108.0
C2-O3-C4: 113.6
O3-C4-S5: 113.1
O3-C4-C10: 106.2
S5-C4-C10: 113.6
C4-S5-C6: 98.0
S5-C6-S7: 113.0
C6-S7-C8: 99.6
S7-C8-O9: 113.1
S7-C8-C10: 112.0
O9-C8-C10: 112.2
C8-C10-C11: 109.8
C8-C10-C4: 114.0
C11-C10-C4: 108.7

## CCO[C@@H]1SCS[C@@H]2CNCC[C@@H]12

bond: length (Å)
C1-C2: 1.508
C2-O3: 1.423
O3-C4: 1.398
C4-S5: 1.832
S5-C6: 1.800
C6-S7: 1.797
S7-C8: 1.811
C8-C9: 1.525
C9-N10: 1.454
N10-C11: 1.457
C11-C12: 1.518
C12-C13: 1.534
C13-C4: 1.523
C13-C8: 1.534

angle: value (degrees)
C1-C2-O3: 107.8
C2-O3-C4: 113.8
O3-C4-S5: 107.4
O3-C4-C13: 109.0
S5-C4-C13: 113.5
C4-S5-C6: 97.8
S5-C6-S7: 113.8
C6-S7-C8: 98.6
S7-C8-C9: 106.4
S7-C8-C13: 114.5
C9-C8-C13: 110.5
C8-C9-N10: 109.4
C9-N10-C11: 110.7
N10-C11-C12: 109.2

## CCO[C@@H]1SCc2c[nH]nc2[C@@H]1C(N)=O

bond: length (Å)
C1-C2: 1.508
C2-O3: 1.422
O3-C4: 1.399
C4-S5: 1.824
S5-C6: 1.812
C6-C7: 1.491
C7:C8: 1.377
C8:N9: 1.350
N9:N10: 1.342
N10:C11: 1.331
C11-C12: 1.501
C12-C13: 1.537
C13-N14: 1.345
C13=O15: 1.219
C12-C4: 1.525
C11:C7: 1.413

angle: value (degrees)
C1-C2-O3: 107.8
C2-O3-C4: 113.2
O3-C4-S5: 112.1
O3-C4-C12: 107.3
S5-C4-C12: 111.8
C4-S5-C6: 96.4
S5-C6-C7: 111.3
C6-C7-C8: 129.0
C6-C7-C11: 126.4
C8-C7-C11: 104.5
C7-C8-N9: 106.6
C8-N9-N10: 112.8
N9-N10-C11: 104.8
N10-C11-C12: 123.4

## CCO[C@@H]1Sc2c(NC(C)=O)nsc21

bond: length (Å)
C1-C2: 1.507
C2-O3: 1.430
O3-C4: 1.370
C4-S5: 1.915
S5-C6: 1.767
C6:C7: 1.417
C7-N8: 1.387
N8-C9: 1.374
C9-C10: 1.507
C9=O11: 1.213
C7:N12: 1.322
N12:S13: 1.653
S13:C14: 1.701
C14-C4: 1.516
C14:C6: 1.362

angle: value (degrees)
C1-C2-O3: 107.5
C2-O3-C4: 115.0
O3-C4-S5: 118.5
O3-C4-C14: 120.3
S5-C4-C14: 87.2
C4-S5-C6: 73.8
S5-C6-C7: 150.5
S5-C6-C14: 98.4
C7-C6-C14: 111.0
C6-C7-N8: 128.4
C6-C7-N12: 114.0
N8-C7-N12: 117.5
C7-N8-C9: 125.2
N8-C9-C10: 114.4